## Conformers, computed (isolated molecules, atoms numbered as in the SMILES, hydrogens last, from a machine-learned potential, ±0.4 kJ/mol)

### CCC[C@@H](C)c1cncnn1

conformer: shape | energy above the lowest (kJ/mol)
- 1: C1-C2-C3-C4 -178°; C2-C3-C4-C5 176°; C3-C4-C6-C7 122° | 0.00
- 2: C1-C2-C3-C4 -61°; C2-C3-C4-C5 180°; C3-C4-C6-C7 122° | 1.71
- 3: C1-C2-C3-C4 176°; C2-C3-C4-C5 63°; C3-C4-C6-C7 114° | 3.46
- 4: C1-C2-C3-C4 59°; C2-C3-C4-C5 59°; C3-C4-C6-C7 111° | 4.49
- 5: C1-C2-C3-C4 -178°; C2-C3-C4-C5 -60°; C3-C4-C6-C7 84° | 5.52

### CC(=O)[C@@H]1CO[C@@H]2[C@H](C[C@@H](O)NN)COC[C@H](C(C)(C)CO)[C@H]2C1

- 1: C1-C2-C4-C5 -173°; C7-C8-C9-C10 77°; C8-C9-C10-O11 151°; C9-C10-O11-H36 163°; C9-C10-N12-N13 -179°; hydrogen bond N12-H···O6 1.97 Å | 0.00
- 2: C1-C2-C4-C5 46°; C7-C8-C9-C10 170°; C8-C9-C10-O11 70°; C9-C10-O11-H36 165°; C9-C10-N12-N13 179° | 8.05
- 3: C1-C2-C4-C5 -156°; C7-C8-C9-C10 170°; C8-C9-C10-O11 71°; C9-C10-O11-H36 173°; C9-C10-N12-N13 70° | 9.13
- 4: C1-C2-C4-C5 40°; C7-C8-C9-C10 66°; C8-C9-C10-O11 155°; C9-C10-O11-H36 172°; C9-C10-N12-N13 -51°; hydrogen bond N12-H···O6 2.02 Å | 9.61
- 5: C1-C2-C4-C5 -158°; C7-C8-C9-C10 -176°; C8-C9-C10-O11 -176°; C9-C10-O11-H36 -70°; C9-C10-N12-N13 -175° | 10.33

### CC(=O)[C@@H]1CO[C@@H]2[C@H](C[C@H](O)NN)COC[C@@H](C(C)(C)CO)[C@H]2C1

- 1: C1-C2-C4-C5 -92°; C7-C8-C9-C10 105°; C8-C9-C10-O11 -64°; C9-C10-O11-H36 24°; C9-C10-N12-N13 72°; hydrogen bond O11-H···O6 1.87 Å | 0.00
- 2: C1-C2-C4-C5 43°; C7-C8-C9-C10 82°; C8-C9-C10-O11 -71°; C9-C10-O11-H36 57°; C9-C10-N12-N13 176°; hydrogen bond O11-H···O6 1.80 Å | 7.20
- 3: C1-C2-C4-C5 -171°; C7-C8-C9-C10 56°; C8-C9-C10-O11 175°; C9-C10-O11-H36 163°; C9-C10-N12-N13 176° | 9.68
- 4: C1-C2-C4-C5 -59°; C7-C8-C9-C10 150°; C8-C9-C10-O11 -62°; C9-C10-O11-H36 81°; C9-C10-N12-N13 69°; hydrogen bond O22-H···O15 1.78 Å | 15.32
- 5: C1-C2-C4-C5 -91°; C7-C8-C9-C10 -180°; C8-C9-C10-O11 -51°; C9-C10-O11-H36 -55°; C9-C10-N12-N13 73° | 15.35

### COc1ccc2nc(-c3ccccc3)[nH]c2c1

- 1: C1-O2-C3-C4 180°; N7-C8-C9-C10 177° | 0.00
- 2: C1-O2-C3-C4 0°; N7-C8-C9-C10 -180° | 1.97
- 3: C1-O2-C3-C4 100°; N7-C8-C9-C10 5° | 11.84

### O=C[C@@H](/C=C/Br)C1CC1

- 1: O1-C2-C3-C4 4°; C2-C3-C4-C5 137°; C2-C3-C7-C8 79° | 0.00
- 2: O1-C2-C3-C4 109°; C2-C3-C4-C5 122°; C2-C3-C7-C8 83° | 0.28
- 3: O1-C2-C3-C4 -6°; C2-C3-C4-C5 -128°; C2-C3-C7-C8 82° | 0.86
- 4: O1-C2-C3-C4 113°; C2-C3-C4-C5 -22°; C2-C3-C7-C8 82° | 2.89
- 5: O1-C2-C3-C4 128°; C2-C3-C4-C5 -121°; C2-C3-C7-C8 -156° | 3.70

### CC(C)(C)c1ccc([C@@H]2CO2)s1

- 1: C1-C2-C5-C6 3°; C7-C8-C9-C10 62° | 0.00
- 2: C1-C2-C5-C6 -5°; C7-C8-C9-C10 -25° | 2.98
- 3: C1-C2-C5-C6 173°; C7-C8-C9-C10 57° | 2.99